Calculated bonds broken and formed (gas phase, 298.15 K, bond dissociation enthalpies in kJ/mol, ±2 kJ/mol)

C=C=CCC(C)=O + C (methane) -> CC=C=CCC(C)=O + [H][H] (hydrogen); broken C-H in C=C=CCC(C)=O 375.9, C-H in C (methane) 438.0; formed C-C in CC=C=CCC(C)=O 331.8, H-H in [H][H] (hydrogen) 435.4; ΔH 813.9 - 767.2 = 46.7 kJ/mol

CC(=O)C(C)(C)CC=O + CCl (chloromethane) -> CC=O (acetaldehyde) + CC(=O)C(C)(C)CCl; broken C-C in CC(=O)C(C)(C)CC=O 353.8, C-Cl in CCl (chloromethane) 349.7; formed C-C in CC=O (acetaldehyde) 353.0, C-Cl in CC(=O)C(C)(C)CCl 354.4; ΔH 703.5 - 707.4 = -3.9 kJ/mol

NCCC#CCC1CC1 + S (hydrogen sulfide) -> SC1CC1 (mercaptocyclopropane) + CC#CCCN; broken C-C in NCCC#CCC1CC1 366.3, S-H in S (hydrogen sulfide) 380.5; formed C-S in SC1CC1 (mercaptocyclopropane) 349.3, C-H in CC#CCCN 380.0; ΔH 746.8 - 729.3 = 17.5 kJ/mol

CSC(CO)CO + N (ammonia) -> CSC(N)CO + CO (methanol); broken C-C in CSC(CO)CO 338.8, N-H in N (ammonia) 448.6; formed C-N in CSC(N)CO 344.8, C-H in CO (methanol) 401.6; ΔH 787.4 - 746.4 = 41.0 kJ/mol